**Bond dissociation enthalpy by substituent (calculated, isolated molecules, 298.15 K, ±0.6 kcal/mol)**

substituent: molecule; product; bond dissociation enthalpy (kcal/mol)
- cyano: CC(=O)c1cccc(OCC#N)c1; CC(=O)c1cc[c]c(OCC#N)c1 + [H]; 113.3
- H: COc1cccc(C(C)=O)c1; COc1[c]ccc(C(C)=O)c1 + [H]; 113.5
- carboxy: CC(=O)c1cccc(OCC(=O)O)c1; CC(=O)c1cc[c]c(OCC(=O)O)c1 + [H]; 113.3
- ethyl: CCCOc1cccc(C(C)=O)c1; CCCOc1[c]ccc(C(C)=O)c1 + [H]; 113.5
- acetamido: CC(=O)NCOc1cccc(C(C)=O)c1; CC(=O)NCOc1[c]ccc(C(C)=O)c1 + [H]; 114.6